Reaction enthalpies from bond strengths (computed, gas phase, 298.15 K, bond dissociation enthalpies in kJ/mol, from a machine-learned potential, ±2 kJ/mol):

NCc1cscc1O + methane, C → methanol, CO + NCc1ccsc1
Broken: O-C in NCc1cscc1O 485, C-H in methane, C 438
Formed: O-C in methanol, CO 384, C-H in NCc1ccsc1 482
ΔH = 923 - 866 = 57 kJ/mol

Nc1ccsc1 + water, O → hydroxylamine, NO + thiophene, c1ccsc1
Broken: N-C in Nc1ccsc1 436, O-H in water, O 496
Formed: N-O in hydroxylamine, NO 266, C-H in thiophene, c1ccsc1 483
ΔH = 932 - 749 = 183 kJ/mol

Nc1cscc1N + chloromethane, CCl → Cc1cscc1N + NCl
Broken: C-N in Nc1cscc1N 442, C-Cl in chloromethane, CCl 350
Formed: C-C in Cc1cscc1N 447, N-Cl in NCl 256
ΔH = 792 - 703 = 89 kJ/mol

Nc1cscc1O + hydrogen fluoride, F → Nc1cscc1F + water, O
Broken: C-O in Nc1cscc1O 469, F-H in hydrogen fluoride, F 570
Formed: C-F in Nc1cscc1F 527, O-H in water, O 496
ΔH = 1039 - 1023 = 16 kJ/mol